## Calculated bond dissociation enthalpies (isolated molecules, 298.15 K, some bonds left out, machine-learned potential, ±0.6 kcal/mol)

### COC(=O)c1ccc(CNc2nc(C)[nH]c2C(F)F)c([N+](=O)[O-])c1

| bond | radicals formed | bond dissociation enthalpy (kcal/mol) |
| --- | --- | --- |
| C-O | [CH3] + Cc1nc(NCc2ccc(C([O])=O)cc2[N+](=O)[O-])c(C(F)F)[nH]1 | 88.8 |
| C-O | C[O] + Cc1nc(NCc2ccc([C]=O)cc2[N+](=O)[O-])c(C(F)F)[nH]1 | 101.5 |
| C-C | CO[C]=O + Cc1nc(NCc2cc[c]cc2[N+](=O)[O-])c(C(F)F)[nH]1 | 108.2 |
| C-C | COC(=O)c1cc[c]c([N+](=O)[O-])c1 + [CH2]Nc1nc(C)[nH]c1C(F)F | 96.7 |
| C-N | [CH2]c1ccc(C(=O)OC)cc1[N+](=O)[O-] + Cc1nc([NH])c(C(F)F)[nH]1 | 57.7 |
| C-N | COC(=O)c1ccc(C[NH])c([N+](=O)[O-])c1 + Cc1n[c]c(C(F)F)[nH]1 | 107.0 |
| C-C | COC(=O)c1ccc(CNc2n[c][nH]c2C(F)F)c([N+](=O)[O-])c1 + [CH3] | 110.0 |
| C-C | COC(=O)c1ccc(CNc2[c][nH]c(C)n2)c([N+](=O)[O-])c1 + F[CH]F | 103.0 |
| C-F | COC(=O)c1ccc(CNc2nc(C)[nH]c2[CH]F)c([N+](=O)[O-])c1 + [F] | 107.2 |
| C-H | COC(=O)c1[c]cc(CNc2nc(C)[nH]c2C(F)F)c([N+](=O)[O-])c1 + [H] | 113.5 |
| C-H | COC(=O)c1c[c]c(CNc2nc(C)[nH]c2C(F)F)c([N+](=O)[O-])c1 + [H] | 113.5 |
| C-H | COC(=O)c1ccc([CH]Nc2nc(C)[nH]c2C(F)F)c([N+](=O)[O-])c1 + [H] | 76.7 |
| N-H | COC(=O)c1ccc(C[N]c2nc(C)[nH]c2C(F)F)c([N+](=O)[O-])c1 + [H] | 85.1 |
| C-H | [CH2]c1nc(NCc2ccc(C(=O)OC)cc2[N+](=O)[O-])c(C(F)F)[nH]1 + [H] | 88.4 |
| N-H | COC(=O)c1ccc(CNC2=C(C(F)F)[N]C(C)=N2)c([N+](=O)[O-])c1 + [H] | 77.0 |
| C-H | COC(=O)c1ccc(CNc2nc(C)[nH]c2[C](F)F)c([N+](=O)[O-])c1 + [H] | 93.5 |
| C-H | COC(=O)c1[c]c([N+](=O)[O-])c(CNc2nc(C)[nH]c2C(F)F)cc1 + [H] | 115.7 |

### COC(C)=NCCCl

| bond | radicals formed | bond dissociation enthalpy (kcal/mol) |
| --- | --- | --- |
| C-O | [CH3] + CC([O])=NCCCl | 73.2 |
| C-O | C[O] + C[C]=NCCCl | 97.0 |
| C-C | CO[C]=NCCCl + [CH3] | 95.8 |
| C-N | COC(C)=[N] + [CH2]CCl | 80.5 |
| C-C | [CH2]N=C(C)OC + [CH2]Cl | 78.6 |
| C-Cl | [CH2]CN=C(C)OC + [Cl] | 86.3 |
| C-H | [CH2]OC(C)=NCCCl + [H] | 99.2 |
| C-H | [CH2]C(=NCCCl)OC + [H] | 95.9 |
| C-H | COC(C)=N[CH]CCl + [H] | 87.5 |
| C-H | COC(C)=NC[CH]Cl + [H] | 99.1 |